Geometry (computed, gas phase, Å, at the energy minimum):

CNc1[nH]nnc1[C@@H](CBr)COC(F)(F)F, C7H10BrF3N4O

26
C7H10BrF3N4O
C 1.5845 0.6812 0.2645
H 2.3361 -0.5788 1.8407
C -2.7404 -1.1078 0.8764
C 1.3857 0.7088 -1.2375
H -3.3702 -0.3222 0.4466
C 2.1271 -0.6463 0.7789
N -0.8232 2.2547 2.4140
H -2.9651 -2.0446 0.3762
H 2.3123 1.4641 0.4860
N 0.3095 2.1720 1.7931
C 0.2242 -0.5183 -2.8818
O 0.4587 -0.3508 -1.5736
H 1.4454 -1.4693 0.5908
H 0.9579 1.6610 -1.5445
N -1.5372 1.1587 2.0569
Br 3.8100 -1.1426 -0.0650
C -0.8479 0.3667 1.2071
H -2.9962 -1.2293 1.9289
H 2.3240 0.5270 -1.7575
H -2.4575 1.0260 2.4349
F 1.3196 -0.8511 -3.5624
N -1.3204 -0.8393 0.7371
F -0.6637 -1.4934 -3.0120
H -0.9515 -1.0435 -0.1779
C 0.3516 1.0371 1.0364
F -0.2731 0.5799 -3.4564

Rotational constants (GHz): 0.402, 0.309, 0.210

CNc1[nH]nnc1P(C)C, C5H11N4P

21
C5H11N4P
N -0.2491 -2.3682 0.9104
H -3.1641 0.3081 -0.0680
C 3.1025 -0.7727 -1.0903
N -0.9599 -1.2916 0.9495
N 0.8390 -2.0929 0.1355
C -1.4231 1.7703 1.7407
H -2.0239 0.9719 2.1739
H -3.2075 1.9736 -0.6967
H 3.5145 -0.7271 -0.0781
H -1.9844 2.7042 1.7599
H 1.5196 -2.8119 -0.0281
H 3.7243 -0.1761 -1.7508
H 3.1517 -1.8024 -1.4436
C 0.8046 -0.8231 -0.3169
P -0.9669 1.3836 0.0065
C -2.6376 1.0449 -0.6736
H 1.6479 0.7183 -1.2169
C -0.3582 -0.2976 0.2157
H -2.5464 0.6730 -1.6926
H -0.5199 1.9007 2.3342
N 1.7368 -0.2850 -1.1708

Rotational constants (GHz): 1.807, 0.800, 0.654